Conformers (computed, gas phase, atoms numbered as in the SMILES, hydrogens last, machine-learned potential, ±0.1 kcal/mol)

C[C@H](O)[C@@H](O)CS(C)(=O)=O

conformer,shape,ΔE (kcal/mol)
1,C1-C2-O3-H15 -68°; C1-C2-C4-O5 63°; C2-C4-O5-H17 172°; C2-C4-C6-S7 170°; C4-C6-S7-C8 168°; hydrogen bond O5-H···O10 1.98 Å,0.00
2,C1-C2-O3-H15 -69°; C1-C2-C4-O5 64°; C2-C4-O5-H17 169°; C2-C4-C6-S7 176°; C4-C6-S7-C8 -74°; hydrogen bond O5-H···O9 1.93 Å,0.37
3,C1-C2-O3-H15 165°; C1-C2-C4-O5 85°; C2-C4-O5-H17 15°; C2-C4-C6-S7 -65°; C4-C6-S7-C8 -75°; hydrogen bond O3-H···O9 1.85 Å; hydrogen bond O5-H···O3 1.94 Å,0.40
4,C1-C2-O3-H15 -169°; C1-C2-C4-O5 173°; C2-C4-O5-H17 178°; C2-C4-C6-S7 173°; C4-C6-S7-C8 -75°; hydrogen bond O3-H···O5 2.13 Å; hydrogen bond O5-H···O9 1.96 Å,0.49
5,C1-C2-O3-H15 -167°; C1-C2-C4-O5 172°; C2-C4-O5-H17 -179°; C2-C4-C6-S7 168°; C4-C6-S7-C8 167°; hydrogen bond O3-H···O5 2.12 Å; hydrogen bond O5-H···O10 2.02 Å,0.76

C#CCNC(=O)[C@H](N)Cl

conformer,shape,ΔE (kcal/mol)
1,C2-C3-N4-C5 -174°; C3-N4-C5-O6 8°; N4-C5-C7-N8 -157°; C5-C7-N8-H15 -41°,0.00
2,C2-C3-N4-C5 -164°; C3-N4-C5-O6 3°; N4-C5-C7-N8 -13°; C5-C7-N8-H15 167°,1.72
3,C2-C3-N4-C5 170°; C3-N4-C5-O6 3°; N4-C5-C7-N8 -19°; C5-C7-N8-H15 168°,1.76
4,C2-C3-N4-C5 110°; C3-N4-C5-O6 7°; N4-C5-C7-N8 -15°; C5-C7-N8-H15 167°,1.92

O=C[C@H](/C=C/CF)CCO

conformer,shape,ΔE (kcal/mol)
1,O1-C2-C3-C4 120°; C2-C3-C4-C5 113°; C4-C5-C6-F7 -119°; C2-C3-C8-C9 -168°; C3-C8-C9-O10 60°,0.00
2,O1-C2-C3-C4 -144°; C2-C3-C4-C5 -118°; C4-C5-C6-F7 -121°; C2-C3-C8-C9 -53°; C3-C8-C9-O10 -49°; hydrogen bond O10-H···O1 2.25 Å,0.48
3,O1-C2-C3-C4 123°; C2-C3-C4-C5 -33°; C4-C5-C6-F7 -122°; C2-C3-C8-C9 179°; C3-C8-C9-O10 55°,0.58
4,O1-C2-C3-C4 -91°; C2-C3-C4-C5 -117°; C4-C5-C6-F7 -123°; C2-C3-C8-C9 -67°; C3-C8-C9-O10 64°,0.63
5,O1-C2-C3-C4 115°; C2-C3-C4-C5 -23°; C4-C5-C6-F7 -119°; C2-C3-C8-C9 66°; C3-C8-C9-O10 -87°; hydrogen bond O10-H···O1 1.89 Å,0.83

O=C[C@H](/C=C\CF)CCO

conformer,shape,ΔE (kcal/mol)
1,O1-C2-C3-C4 120°; C2-C3-C4-C5 127°; C4-C5-C6-F7 -117°; C2-C3-C8-C9 -173°; C3-C8-C9-O10 56°,0.00
2,O1-C2-C3-C4 114°; C2-C3-C4-C5 97°; C4-C5-C6-F7 -66°; C2-C3-C8-C9 -72°; C3-C8-C9-O10 -62°,0.20
3,O1-C2-C3-C4 4°; C2-C3-C4-C5 143°; C4-C5-C6-F7 121°; C2-C3-C8-C9 -163°; C3-C8-C9-O10 60°,0.31
4,O1-C2-C3-C4 -97°; C2-C3-C4-C5 76°; C4-C5-C6-F7 139°; C2-C3-C8-C9 -65°; C3-C8-C9-O10 65°,0.52
5,O1-C2-C3-C4 -10°; C2-C3-C4-C5 -44°; C4-C5-C6-F7 -128°; C2-C3-C8-C9 69°; C3-C8-C9-O10 -65°,1.14

COC(=O)[C@H]1C(=O)NC(=O)[C@@H]1NC(C)=O

conformer,shape,ΔE (kcal/mol)
1,C1-O2-C3-O4 3°; O2-C3-C5-C6 88°; C9-C11-N12-C13 -51°; C11-N12-C13-C14 170°,0.00
2,C1-O2-C3-O4 3°; O2-C3-C5-C6 88°; C9-C11-N12-C13 -52°; C11-N12-C13-C14 172°,0.01
3,C1-O2-C3-O4 -2°; O2-C3-C5-C6 103°; C9-C11-N12-C13 179°; C11-N12-C13-C14 -171°,0.13
4,C1-O2-C3-O4 -3°; O2-C3-C5-C6 104°; C9-C11-N12-C13 177°; C11-N12-C13-C14 -171°,0.32
5,C1-O2-C3-O4 4°; O2-C3-C5-C6 -71°; C9-C11-N12-C13 168°; C11-N12-C13-C14 -172°,1.45

CC(=N)OCc1ccc(C(F)(F)F)cc1

conformer,shape,ΔE (kcal/mol)
1,C1-C2-O4-C5 178°; C2-O4-C5-C6 -85°; O4-C5-C6-C7 -78°; C8-C9-C10-F11 26°,0.00
2,C1-C2-O4-C5 -179°; C2-O4-C5-C6 -178°; O4-C5-C6-C7 89°; C8-C9-C10-F11 -89°,0.44
3,C1-C2-O4-C5 -179°; C2-O4-C5-C6 -74°; O4-C5-C6-C7 -36°; C8-C9-C10-F11 149°,2.90
4,C1-C2-O4-C5 -179°; C2-O4-C5-C6 -74°; O4-C5-C6-C7 146°; C8-C9-C10-F11 -90°,2.91
5,C1-C2-O4-C5 -179°; C2-O4-C5-C6 179°; O4-C5-C6-C7 89°; C8-C9-C10-F11 -31°,3.31